## Computed conformers (isolated molecules, atoms numbered as in the SMILES, hydrogens last, from a machine-learned potential, ±0.4 kJ/mol)

### Cc1ccc(-c2cccc([S@@](C)=O)c2)cc1

conformer  shape                                   energy above the lowest (kJ/mol)
1          C4-C5-C6-C7 144°; C9-C10-S11-C12 78°    0.00
2          C4-C5-C6-C7 143°; C9-C10-S11-C12 -107°  0.97
3          C4-C5-C6-C7 -38°; C9-C10-S11-C12 -108°  0.98

### O=[N+]([O-])c1cc(Cl)ccc1C(F)F

conformer  shape                                 energy above the lowest (kJ/mol)
1          O1-N2-C4-C5 150°; C9-C10-C11-F12 1°   0.00
2          O1-N2-C4-C5 43°; C9-C10-C11-F12 102°  15.77

### CCO[C@@H]1CCC[C@@H](CC[Si](C)(C)C)N1

conformer  shape                                                                                                                                    energy above the lowest (kJ/mol)
1          C1-C2-O3-C4 -175°; C2-O3-C4-C5 -80°; C7-C8-C9-C10 180°; C8-C9-C10-Si11 59°; C9-C10-Si11-C12 38°; O3 on C4 axial; C9 on C8 equatorial     0.00
2          C1-C2-O3-C4 -168°; C2-O3-C4-C5 -71°; C7-C8-C9-C10 -177°; C8-C9-C10-Si11 175°; C9-C10-Si11-C12 59°; O3 on C4 axial; C9 on C8 equatorial   1.00
3          C1-C2-O3-C4 171°; C2-O3-C4-C5 -176°; C7-C8-C9-C10 49°; C8-C9-C10-Si11 66°; C9-C10-Si11-C12 -86°; O3 on C4 axial; C9 on C8 equatorial     5.02
4          C1-C2-O3-C4 80°; C2-O3-C4-C5 -172°; C7-C8-C9-C10 63°; C8-C9-C10-Si11 178°; C9-C10-Si11-C12 57°; O3 on C4 axial; C9 on C8 equatorial      12.64
5          C1-C2-O3-C4 84°; C2-O3-C4-C5 -143°; C7-C8-C9-C10 -135°; C8-C9-C10-Si11 -65°; C9-C10-Si11-C12 -166°; O3 on C4 axial; C9 on C8 equatorial  18.41

### O=C(Cc1cccnn1)N1OCC[C@@]1(CO)CSc1ccccc1

conformer  shape                                                                                                                                   energy above the lowest (kJ/mol)
1          O1-C2-C3-C4 -111°; C2-C3-C4-C5 -169°; O1-C2-N10-O11 -179°; C13-C14-C15-O16 -50°; C14-C15-O16-H36 -72°; hydrogen bond O16-H···N9 2.01 Å  0.00
2          O1-C2-C3-C4 15°; C2-C3-C4-C5 -62°; O1-C2-N10-O11 174°; C13-C14-C15-O16 166°; C14-C15-O16-H36 53°; hydrogen bond O16-H···O1 1.83 Å       9.17
3          O1-C2-C3-C4 3°; C2-C3-C4-C5 -60°; O1-C2-N10-O11 -172°; C13-C14-C15-O16 174°; C14-C15-O16-H36 46°; hydrogen bond O16-H···O1 1.77 Å       13.41
4          O1-C2-C3-C4 -96°; C2-C3-C4-C5 55°; O1-C2-N10-O11 -179°; C13-C14-C15-O16 -56°; C14-C15-O16-H36 -176°                                     20.29
5          O1-C2-C3-C4 12°; C2-C3-C4-C5 -59°; O1-C2-N10-O11 -175°; C13-C14-C15-O16 -53°; C14-C15-O16-H36 -174°                                     21.96

### N#C[C@@H]1CCO[C@@H](NN)C1

conformer  shape                                                                     energy above the lowest (kJ/mol)
1          O6-C7-N8-N9 -57°; C7-N8-N9-H18 -86°; C2 on C3 axial; N8 on C7 equatorial  0.00
2          O6-C7-N8-N9 61°; C7-N8-N9-H18 160°; C2 on C3 axial; N8 on C7 equatorial   3.23
3          O6-C7-N8-N9 -65°; C7-N8-N9-H18 80°; C2 on C3 axial; N8 on C7 equatorial   3.73
4          O6-C7-N8-N9 53°; C7-N8-N9-H18 -30°; C2 on C3 axial; N8 on C7 equatorial   4.39
5          O6-C7-N8-N9 -48°; C7-N8-N9-H18 -90°; C2 on C3 equatorial; N8 on C7 axial  8.13

### CC#C[C@@H]1C(=O)NC(=O)[C@@H]1c1ccco1

conformer  shape                energy above the lowest (kJ/mol)
1          C8-C10-C11-C12 126°  0.00
2          C8-C10-C11-C12 -25°  3.36